Vibrations, computed (gas phase, harmonic)

CP(C)NS(=O)(=O)[C@@]1(C)CCC[C@H]1CS[C@H]1CCCCO1, C14H28NO3PS2:

Harmonic vibrations (cm^-1): 9, 32, 45, 50, 57, 73, 86, 101, 113, 121, 156, 170, 196, 202, 210, 212, 218, 225, 244, 253, 277, 290, 296, 313, 326, 337, 340, 366, 401, 419, 442, 469, 506, 552, 556, 616, 623, 631, 678, 692, 716, 722, 738, 770, 777, 795, 817, 833, 849, 852, 864, 880, 890, 905, 908, 910, 917, 946, 961, 966, 972, 989, 1006, 1008, 1050, 1064, 1069, 1076, 1110, 1116, 1140, 1145, 1179, 1191, 1196, 1201, 1234, 1240, 1250, 1263, 1271, 1283, 1303, 1303, 1308, 1313, 1321, 1326, 1336, 1342, 1350, 1354, 1368, 1378, 1381, 1392, 1402, 1410, 1417, 1460, 1466, 1472, 1483, 1486, 1492, 1493, 1496, 1497, 1504, 1508, 1517, 1526, 1528, 3023, 3024, 3034, 3040, 3045, 3047, 3051, 3060, 3066, 3068, 3074, 3076, 3079, 3091, 3098, 3105, 3108, 3112, 3113, 3115, 3120, 3121, 3126, 3128, 3133, 3148, 3168, 3427
Zero-point energy: 1105 kJ/mol
Entropy at 298.15 K (vibrations below 60 cm^-1 counted as 60): 676.9 J/(mol K)
Rotational constants (GHz): 0.310, 0.220, 0.155

CP(C)NS(=O)(=O)C1CCNCC1, C7H17N2O2PS:

Harmonic vibrations (cm^-1): 38, 48, 69, 113, 151, 163, 200, 228, 236, 245, 252, 254, 281, 309, 355, 372, 395, 410, 458, 464, 523, 553, 625, 682, 723, 756, 788, 824, 835, 836, 871, 880, 914, 923, 926, 934, 979, 1004, 1055, 1072, 1125, 1136, 1173, 1182, 1184, 1231, 1254, 1303, 1314, 1319, 1321, 1328, 1329, 1358, 1376, 1387, 1413, 1430, 1457, 1471, 1476, 1483, 1489, 1489, 1500, 1506, 1514, 2929, 2933, 3032, 3038, 3051, 3054, 3063, 3091, 3093, 3110, 3121, 3121, 3124, 3131, 3152, 3543, 3603
Zero-point energy: 667 kJ/mol
Entropy at 298.15 K (vibrations below 60 cm^-1 counted as 60): 502.9 J/(mol K)
Rotational constants (GHz): 1.211, 0.377, 0.349

CP(C)NS(=O)(=O)c1ccc(CO)cc1S(C)(=O)=O, C10H16NO5PS2:

Harmonic vibrations (cm^-1): 29, 36, 51, 71, 84, 98, 138, 144, 159, 172, 181, 196, 203, 219, 226, 228, 251, 256, 280, 286, 296, 306, 313, 361, 373, 393, 437, 445, 497, 536, 551, 562, 581, 595, 616, 678, 683, 697, 724, 725, 776, 789, 835, 866, 878, 880, 925, 928, 933, 978, 988, 991, 1008, 1050, 1062, 1100, 1136, 1162, 1183, 1199, 1210, 1241, 1272, 1290, 1314, 1328, 1330, 1349, 1354, 1365, 1413, 1432, 1454, 1456, 1462, 1470, 1474, 1475, 1487, 1502, 1515, 1608, 1646, 3006, 3035, 3038, 3042, 3062, 3122, 3125, 3138, 3150, 3165, 3194, 3197, 3215, 3228, 3494, 3866
Zero-point energy: 699 kJ/mol
Entropy at 298.15 K (vibrations below 60 cm^-1 counted as 60): 621.7 J/(mol K)
Rotational constants (GHz): 0.381, 0.233, 0.175